## Enthalpies of homolysis (calculated, gas phase, 298.15 K, ±1.9 kJ/mol)

### COCCC(C)C(=O)O

bond	radicals formed	enthalpy of homolysis (kJ/mol)
C-O	[CH3] (methyl radical) + CC(CC[O])C(=O)O	350.3
C-O	C[O] (methoxy radical) + [CH2]CC(C)C(=O)O	362.7
C-C	[CH2]OC + [CH2]C(C)C(=O)O	367.4
C-C	[CH2]COC + C[CH]C(=O)O	348.3
C-C	COCC[CH]C(=O)O + [CH3] (methyl radical)	348.6
C-C	C[CH]CCOC + O=[C]O	385.0
C-O	COCCC(C)[C]=O + [OH] (hydroxyl radical)	457.4
C-H	[CH2]OCCC(C)C(=O)O + [H] (hydrogen atom)	402.4
C-H	CO[CH]CC(C)C(=O)O + [H] (hydrogen atom)	398.3
C-H	COC[CH]C(C)C(=O)O + [H] (hydrogen atom)	417.1
C-H	COCC[C](C)C(=O)O + [H] (hydrogen atom)	377.4
C-H	[CH2]C(CCOC)C(=O)O + [H] (hydrogen atom)	427.5
O-H	COCCC(C)C([O])=O + [H] (hydrogen atom)	457.4

### NCc1ccc(F)s1

bond	radicals formed	enthalpy of homolysis (kJ/mol)
C-N	[NH2] (amino radical) + [CH2]c1ccc(F)s1	295.7
C-C	[CH2]N + Fc1cc[c]s1	422.9
C-F	NCc1cc[c]s1 + [F] (fluorine atom)	519.2
N-H	[NH]Cc1ccc(F)s1 + [H] (hydrogen atom)	423.3
C-H	N[CH]c1ccc(F)s1 + [H] (hydrogen atom)	331.4
C-H	NCc1[c]cc(F)s1 + [H] (hydrogen atom)	482.1
C-H	NCc1c[c]c(F)s1 + [H] (hydrogen atom)	491.6

### ClCC1=NOCC1

bond	radicals formed	enthalpy of homolysis (kJ/mol)
C-Cl	[Cl] (chlorine atom) + [CH2]C1=NOCC1	288.5
C-C	[CH2]Cl + [C]1=NOCC1	431.2
C-H	Cl[CH]C1=NOCC1 + [H] (hydrogen atom)	355.1
C-H	ClCC1=NO[CH]C1 + [H] (hydrogen atom)	391.4
C-H	ClCC1=NOC[CH]1 + [H] (hydrogen atom)	353.8

### NC(=O)CC(N)CS

bond	radicals formed	enthalpy of homolysis (kJ/mol)
C-N	[NH2] (amino radical) + NC(CS)C[C]=O	420.3
C-C	N[C]=O + [CH2]C(N)CS	375.6
C-C	[CH2]C(N)=O + N[CH]CS	337.3
C-N	NC(=O)C[CH]CS + [NH2] (amino radical)	366.9
C-C	N[CH]CC(N)=O + [CH2]S	326.1
C-S	[CH2]C(N)CC(N)=O + [SH] (sulfanyl radical)	320.0
N-H	[NH]C(=O)CC(N)CS + [H] (hydrogen atom)	476.8
C-H	NC(=O)[CH]C(N)CS + [H] (hydrogen atom)	402.5
C-H	N[C](CS)CC(N)=O + [H] (hydrogen atom)	380.4
N-H	[NH]C(CS)CC(N)=O + [H] (hydrogen atom)	424.6
C-H	NC(=O)CC(N)[CH]S + [H] (hydrogen atom)	400.2
S-H	NC(=O)CC(N)C[S] + [H] (hydrogen atom)	364.7